## Reaction thermochemistry, computed (gas phase, 298.15 K, machine-learned potential, ±3 kJ/mol)

| reaction | type | reaction enthalpy (kJ/mol) | Gibbs energy of reaction (kJ/mol) | log10 K |
| --- | --- | --- | --- | --- |
| C#CCN(C)C(=O)CO + ClCl (chlorine) → C#CCN(CCl)C(=O)CO + Cl (hydrogen chloride) | chlorination of a saturated carbon | -125 | -121 | 21.2 |
| C#CCN(C)C(=O)CO + C (methane) → C#C (acetylene) + CCN(C)C(=O)CO | exchange of groups with methane | 18 | 17 | -3.0 |
| C#CCN(C)C(=O)CS + [H][H] (hydrogen) → C=CCN(C)C(=O)CS | hydrogenation of the C#C bond to C=C | -177 | -138 | 24.2 |
| C#CCN(C)C(=O)CS + ClCl (chlorine) → C#CCN(CCl)C(=O)CS + Cl (hydrogen chloride) | chlorination of a saturated carbon | -124 | -120 | 21.0 |